**Heats of reaction (computed, isolated molecules, 298.15 K, machine-learned potential, ±3 kJ/mol)**

reaction: type, ΔH (kJ/mol), ΔG (kJ/mol)
CC + CCC1CN(CN)CCO1 → CC(C)C1CN(CN)CCO1 + C: reverse of the exchange of groups with methane, -15, -10
CC(CCl)C1CN(CN)CCO1 + Cl → CC(C)C1CN(CN)CCO1 + ClCl: reverse of the chlorination of a saturated carbon, 119, 116
CC(C)(Cl)C1CN(CN)CCO1 + Cl → CC(C)C1CN(CN)CCO1 + ClCl: reverse of the chlorination of a saturated carbon, 130, 125